Calculated geometry and vibrations (gas phase, Å, at the energy minimum)

CO[C@@H]1CN[C@@](C#COCN)(C(=O)Oc2ncon2)CCOC1, C13H18N4O6

Vibrational wavenumbers, cm⁻¹: 2, 31, 42, 47, 50, 59, 72, 84, 91, 97, 111, 139, 152, 165, 179, 206, 225, 258, 283, 323, 332, 347, 364, 399, 410, 426, 454, 466, 473, 477, 492, 493, 524, 548, 580, 622, 630, 708, 724, 743, 744, 776, 794, 838, 869, 899, 910, 915, 925, 936, 943, 971, 974, 996, 1021, 1040, 1056, 1097, 1116, 1133, 1154, 1166, 1169, 1181, 1188, 1194, 1214, 1224, 1228, 1246, 1268, 1285, 1310, 1314, 1332, 1335, 1342, 1375, 1383, 1392, 1394, 1413, 1414, 1427, 1438, 1462, 1482, 1489, 1495, 1504, 1512, 1513, 1517, 1540, 1551, 1621, 1689, 1831, 2324, 3002, 3008, 3013, 3020, 3026, 3058, 3060, 3079, 3082, 3095, 3096, 3120, 3137, 3175, 3279, 3522, 3554, 3630
Zero-point energy: 8.905 eV
Entropy at 298.15 K (vibrations below 60 cm^-1 counted as 60): 667.1 J/(mol K)
Rotational constants (GHz): 0.428, 0.143, 0.125

41
C13H18N4O6
O 2.923 3.187 -0.237
N -3.193 -2.760 -1.307
H -4.789 -3.785 -2.282
H 3.542 1.217 -0.470
C 0.323 -0.686 -0.155
C 2.632 1.524 1.446
C 2.711 1.793 -0.050
C 4.288 3.542 -0.221
H 4.340 4.621 -0.334
N -1.862 -4.594 -1.287
N 1.227 0.039 -1.044
H -3.643 1.624 -0.625
H 1.564 1.926 -1.807
C 1.599 -0.547 2.099
H 0.891 -0.099 -1.986
H 0.375 -2.132 1.432
H 0.591 1.949 -0.344
H 1.690 1.925 1.837
H -3.892 -0.718 -0.403
H 4.775 3.262 0.717
C -0.802 0.108 0.384
O -3.092 -4.885 -1.887
O -0.445 -1.691 -2.240
C -1.998 -3.340 -0.976
C 1.446 1.465 -0.828
H 1.891 -1.975 0.531
N -4.501 -0.091 0.105
C 1.065 -1.421 0.978
C -3.989 1.195 0.312
H -4.714 1.840 0.796
H 1.858 -1.201 2.932
O -1.045 -2.665 -0.302
H 3.448 2.057 1.936
O -2.835 1.278 1.254
H 4.824 3.066 -1.047
C -0.389 -1.710 -1.048
C -1.783 0.667 0.810
O 2.777 0.159 1.771
H -4.833 -0.527 0.951
H 0.822 0.142 2.445
C -3.800 -3.759 -1.858

COc1nc(CO)n[nH]1, C4H7N3O2

Vibrational wavenumbers, cm⁻¹: 46, 105, 146, 166, 178, 240, 258, 340, 451, 459, 513, 689, 722, 749, 774, 1014, 1042, 1048, 1095, 1115, 1153, 1190, 1227, 1260, 1287, 1332, 1393, 1459, 1476, 1496, 1509, 1520, 1524, 1583, 1637, 3035, 3065, 3066, 3150, 3186, 3695, 3795
Zero-point energy: 3.421 eV
Entropy at 298.15 K (vibrations below 60 cm^-1 counted as 60): 390.5 J/(mol K)
Rotational constants (GHz): 5.032, 0.943, 0.802

16
C4H7N3O2
C 0.833 -0.717 0.054
H -1.236 -0.607 2.285
H -2.865 2.702 -0.514
H -2.076 1.502 -1.579
H 2.142 -2.408 0.909
H -1.092 2.711 -0.732
H 2.757 -0.412 -0.763
N -0.690 -0.468 1.457
O 2.672 -2.265 0.119
C -0.878 0.401 0.453
C 2.056 -1.237 -0.622
N 0.430 -1.207 1.204
H 1.781 -1.605 -1.612
N 0.057 0.286 -0.460
O -1.909 1.231 0.472
C -1.983 2.093 -0.671

CC/C(=N/OC(N)=O)c1cc(C)c(C(F)(F)F)nn1, C10H11F3N4O2

Vibrational wavenumbers, cm⁻¹: 22, 32, 41, 55, 60, 74, 94, 131, 145, 156, 174, 202, 206, 222, 234, 245, 305, 325, 366, 375, 420, 429, 447, 507, 526, 542, 563, 588, 604, 621, 629, 639, 718, 736, 768, 770, 808, 811, 904, 929, 948, 981, 997, 1031, 1069, 1070, 1088, 1107, 1120, 1154, 1167, 1174, 1220, 1251, 1280, 1303, 1339, 1356, 1373, 1415, 1423, 1440, 1452, 1478, 1491, 1502, 1508, 1512, 1582, 1591, 1636, 1680, 1847, 3045, 3060, 3072, 3114, 3130, 3134, 3136, 3151, 3231, 3626, 3771
Zero-point energy: 5.919 eV
Entropy at 298.15 K (vibrations below 60 cm^-1 counted as 60): 593.3 J/(mol K)
Rotational constants (GHz): 0.625, 0.199, 0.164

30
C10H11F3N4O2
C -0.986 -1.204 1.410
H 3.395 -0.027 -1.195
H 1.141 4.149 -1.277
H 2.366 -1.447 -1.427
C -1.449 -2.174 0.508
H 0.567 5.543 -0.385
C -1.263 -1.229 2.883
H -2.305 -0.979 3.075
C 0.758 0.814 -1.276
N 0.770 2.074 -1.040
H 1.007 -0.200 -3.106
C -0.255 -0.184 0.838
C -0.134 3.783 0.278
C 1.632 0.348 -2.402
O -0.832 4.150 1.183
F -3.307 -2.942 1.724
H 3.381 -0.871 -2.744
N -0.488 -1.189 -1.326
C -0.039 -0.206 -0.542
C 2.761 -0.553 -1.908
N -1.205 -2.169 -0.795
N 0.630 4.554 -0.516
H -1.078 -2.213 3.307
O -0.088 2.426 0.021
H -0.636 -0.501 3.389
F -1.519 -4.145 1.783
H 2.031 1.228 -2.903
H 0.138 0.618 1.442
C -2.263 -3.356 0.992
F -2.731 -4.098 0.007

C=CN(c1cnc[nH]1)[C@@H](c1ccc(C)c(OC)c1)S(C)(=O)=O, C15H19N3O3S

Vibrational wavenumbers, cm⁻¹: 30, 40, 47, 59, 78, 81, 103, 105, 119, 146, 151, 171, 178, 191, 210, 225, 243, 252, 259, 269, 306, 342, 350, 358, 380, 430, 465, 490, 515, 518, 531, 540, 605, 610, 630, 664, 682, 692, 720, 738, 751, 777, 787, 806, 834, 836, 844, 866, 887, 925, 954, 966, 970, 976, 984, 988, 1018, 1035, 1065, 1073, 1116, 1144, 1156, 1159, 1174, 1185, 1190, 1201, 1217, 1233, 1257, 1262, 1299, 1304, 1329, 1342, 1347, 1353, 1356, 1371, 1417, 1421, 1449, 1451, 1452, 1456, 1460, 1485, 1490, 1501, 1505, 1509, 1518, 1552, 1630, 1631, 1660, 1687, 3021, 3044, 3060, 3068, 3095, 3110, 3134, 3161, 3164, 3170, 3174, 3181, 3190, 3199, 3234, 3256, 3262, 3270, 3596
Zero-point energy: 8.959 eV
Entropy at 298.15 K (vibrations below 60 cm^-1 counted as 60): 641.2 J/(mol K)
Rotational constants (GHz): 0.363, 0.237, 0.190

41
C15H19N3O3S
H 0.273 -2.057 1.746
C -2.074 -1.468 2.530
N -3.244 1.219 -0.855
C 1.247 -2.001 -0.591
H 1.273 -2.951 -0.074
N -1.400 -0.899 1.439
H -1.576 1.798 1.798
C 1.824 -1.879 -1.855
H -2.965 -0.901 -1.069
H 3.047 0.527 3.030
C 0.030 -1.064 1.362
C 1.791 -0.683 -2.555
H -1.464 -2.157 3.098
H -3.009 3.101 0.112
O 1.140 1.554 -2.691
C 0.631 -0.905 -0.005
H 2.811 -1.485 -4.255
C 1.157 0.417 -1.951
H 3.187 0.211 -3.914
H 0.445 3.422 -2.930
H 1.649 -0.203 -4.637
C -2.055 0.074 0.674
S 0.837 0.042 2.597
O 0.397 1.396 2.361
H -3.766 -1.755 3.707
C 0.393 2.645 -2.175
H 2.755 0.403 1.264
C 2.395 -0.538 -3.918
H -3.961 -0.529 2.326
H -0.648 2.360 -2.007
C 0.597 0.317 -0.685
C 2.564 -0.040 2.236
H 0.137 1.175 -0.221
C -3.342 -1.228 2.868
C -2.820 2.042 0.081
H 2.882 -1.079 2.268
H 0.827 3.013 -1.243
N -2.110 1.402 1.039
H 2.302 -2.737 -2.309
C -2.772 -0.017 -0.487
O 0.617 -0.543 3.890

C#CC[C@@H](C=C)N/C=C/Br, C8H10BrN

Vibrational wavenumbers, cm⁻¹: 48, 62, 75, 112, 133, 149, 229, 253, 290, 312, 345, 381, 444, 498, 564, 635, 647, 663, 727, 734, 811, 862, 901, 946, 948, 950, 1019, 1061, 1084, 1158, 1224, 1235, 1271, 1293, 1314, 1343, 1344, 1366, 1464, 1473, 1522, 1684, 1692, 2173, 3044, 3060, 3108, 3138, 3157, 3189, 3234, 3253, 3461, 3588
Zero-point energy: 4.319 eV
Entropy at 298.15 K (vibrations below 60 cm^-1 counted as 60): 455.3 J/(mol K)
Rotational constants (GHz): 2.151, 0.338, 0.309

20
C8H10BrN
C 0.413 -0.612 2.465
H -2.743 1.180 -0.571
H 0.121 -1.834 -0.072
H 1.871 -0.336 -2.102
Br -2.439 1.826 -3.384
C 1.358 -1.166 -1.631
C 0.633 -0.994 -0.528
C -0.199 -1.368 3.178
H 1.461 -2.137 -2.094
H -0.237 1.128 -2.373
C -1.251 1.254 -2.036
H 2.149 0.020 1.473
H 0.976 1.102 -0.415
H -1.413 0.237 1.039
N -0.920 0.732 0.311
H -0.717 -2.036 3.820
C 0.465 0.330 0.166
C -1.693 1.047 -0.791
C 1.102 0.311 1.563
H 1.062 1.317 1.982

SC[C@@H]1CCC[C@H]2N[C@@H]12, C7H13NS

Vibrational wavenumbers, cm⁻¹: 71, 106, 174, 202, 271, 278, 312, 385, 425, 491, 517, 626, 734, 764, 791, 823, 844, 900, 923, 937, 951, 973, 1018, 1050, 1074, 1098, 1122, 1143, 1175, 1183, 1212, 1226, 1253, 1281, 1282, 1302, 1341, 1350, 1377, 1389, 1395, 1425, 1470, 1475, 1488, 1494, 1502, 2701, 3005, 3025, 3026, 3048, 3050, 3071, 3074, 3098, 3106, 3136, 3151, 3522
Zero-point energy: 5.247 eV
Entropy at 298.15 K (vibrations below 60 cm^-1 counted as 60): 389.5 J/(mol K)
Rotational constants (GHz): 2.754, 0.842, 0.705

22
C7H13NS
H -1.526 0.195 0.754
H 1.004 -0.047 -2.558
C -0.261 1.833 1.286
C -0.291 0.615 -0.913
S -1.410 3.155 0.807
H 1.444 -0.159 1.265
H -0.290 1.626 -1.300
H -0.300 1.704 2.366
C -0.489 0.499 0.586
H 1.030 -2.460 -1.617
H 0.103 -0.765 2.225
C 0.480 -0.399 -1.677
C 1.102 -1.578 -0.978
H -0.564 -2.206 0.231
H 2.166 -1.371 -0.832
C 0.427 -0.561 1.203
H 1.009 -2.618 0.902
H 0.728 2.225 1.041
N -0.988 -0.392 -1.734
H -2.529 2.518 1.169
C 0.454 -1.841 0.377
H -1.300 0.027 -2.601